## Deprotonation enthalpies of CCc1ccc(N)cc1 (calculated, isolated molecules, 298.15 K, ±2 kJ/mol)

| ion formed | atom | deprotonation enthalpy (kJ/mol) |
| --- | --- | --- |
| CCc1ccc([NH-])cc1 | N | 1539.5 |